Calculated electron affinities of radicals (isolated molecules, 298.15 K, ±1.9 kJ/mol):

radical,anion,electron affinity (kJ/mol)
CCCC[NH],CCCC[NH-],68
COC(C)=N[CH]C(=O)O,COC(C)=N[CH-]C(=O)O,165
COC(C)=NCC([O])=O,COC(C)=NCC(=O)[O-],346
[O]Cc1ccc(O)s1,[O-]Cc1ccc(O)s1,225
[O]c1ccc(CO)s1,[O-]c1ccc(CO)s1,218
C[C](N)C(=O)OCN,C[C-](N)C(=O)OCN,102
CC([NH])C(=O)OCN,CC([NH-])C(=O)OCN,119
[C]#CCC(=O)OCS,[C-]#CCC(=O)OCS,315
C#C[CH]C(=O)OCS,C#C[CH-]C(=O)OCS,224
C#CCC(=O)OC[S],C#CCC(=O)OC[S-],252
[O]C1C=CNC=C1,[O-]C1C=CNC=C1,175
OC1C=C[N]C=C1,OC1C=C[N-]C=C1,196
[S]C1CCCC(S)C1,[S-]C1CCCC(S)C1,228
O=CC1=NC(F)=C[N]1,O=Cc1nc(F)c[n-]1,333
[C]#Cc1coc(F)n1,[C-]#Cc1coc(F)n1,334